Enthalpies of isomers, computed (isolated molecules, 298.15 K, from a machine-learned potential, ±0.01 eV)

**C2H8N2**

| isomer | ΔH relative to the lowest isomer listed (eV) |
| --- | --- |
| CC(N)N | 0.000 |
| NCCN | 0.258 |
| CNCN | 0.463 |

**C7H11NSi**

| isomer | ΔH relative to the lowest isomer listed (eV) |
| --- | --- |
| N#CC/C(=C/[SiH3])C1CC1 | 0.000 |
| N#CC/C(=C\[SiH3])C1CC1 | 0.022 |

**C5H7F2NO**

| isomer | ΔH relative to the lowest isomer listed (eV) |
| --- | --- |
| C/N=C(/C=O)CC(F)F | 0.000 |
| C/N=C(\C=O)CC(F)F | 0.208 |

**C11H9N3O3**

| isomer | ΔH relative to the lowest isomer listed (eV) |
| --- | --- |
| N#CCCC(=O)/N=C/c1ccc([N+](=O)[O-])cc1 | 0.000 |
| N#CCCC(=O)/N=C\c1ccc([N+](=O)[O-])cc1 | 0.094 |

**C13H24N2O**

| isomer | ΔH relative to the lowest isomer listed (eV) |
| --- | --- |
| CC(=O)N[C@@]12CCCC[C@H]1CCN(C)CC2 | 0.000 |
| CC(=O)N[C@@]12CCCC[C@@H]1CCN(C)CC2 | 0.077 |

**C4H8BN**

| isomer | ΔH relative to the lowest isomer listed (eV) |
| --- | --- |
| CB(C)CC#N | 0.000 |
| CC#CCBN | 0.389 |